**Electron affinities of radicals (computed, gas phase, 298.15 K, machine-learned potential, ±0.5 kcal/mol)**

| radical | anion | electron affinity (kcal/mol) |
| --- | --- | --- |
| O=C([C]1CO1)C1CO1 | O=C([C-]1CO1)C1CO1 | 38.2 |
| O=C([C]1CO1)[N+](=O)[O-] | O=C([C-]1CO1)[N+](=O)[O-] | 60.3 |